Heats of reaction (calculated, isolated molecules, 298.15 K, ±3 kJ/mol)

| reaction | type | ΔH (kJ/mol) |
| --- | --- | --- |
| c1cnc2[nH]ccc2c1 + O[N+](=O)[O-] (nitric acid) = O=[N+]([O-])c1c[nH]c2ncccc12 + O (water) | nitration of the aromatic ring with nitric acid | -128 |
| c1cnc2[nH]ccc2c1 + ClCl (chlorine) = Clc1cnc2[nH]ccc2c1 + Cl (hydrogen chloride) | chlorination of the aromatic ring | -119 |
| c1cnc2[nH]cnc2c1 + O[N+](=O)[O-] (nitric acid) = O=[N+]([O-])c1cnc2[nH]cnc2c1 + O (water) | nitration of the aromatic ring with nitric acid | -121 |
| c1cnc2[nH]cnc2c1 + ClCl (chlorine) = Clc1ccc2nc[nH]c2n1 + Cl (hydrogen chloride) | chlorination of the aromatic ring | -126 |
| c1cnc2[nH]ncc2c1 + ClCl (chlorine) = Clc1cnc2[nH]ncc2c1 + Cl (hydrogen chloride) | chlorination of the aromatic ring | -116 |
| c1cnc2[nH]ncc2c1 + O[N+](=O)[O-] (nitric acid) = O=[N+]([O-])c1cnc2[nH]ncc2c1 + O (water) | nitration of the aromatic ring with nitric acid | -120 |
| c1cnc2[nH]ncc2n1 + ClCl (chlorine) = Clc1cnc2cn[nH]c2n1 + Cl (hydrogen chloride) | chlorination of the aromatic ring | -124 |
| c1cnc2[nH]ncc2n1 + O[N+](=O)[O-] (nitric acid) = O=[N+]([O-])c1cnc2[nH]ncc2n1 + O (water) | nitration of the aromatic ring with nitric acid | -110 |
| c1cnc2[nH]nnc2c1 + ClCl (chlorine) = Clc1cnc2[nH]nnc2c1 + Cl (hydrogen chloride) | chlorination of the aromatic ring | -114 |
| c1cnc2[nH]nnc2c1 + O[N+](=O)[O-] (nitric acid) = O=[N+]([O-])c1ccc2nn[nH]c2n1 + O (water) | nitration of the aromatic ring with nitric acid | -112 |
| c1cnc2c(OCC3CCSCC3)cncc2c1 + ClCl (chlorine) = Clc1ccc2cncc(OCC3CCSCC3)c2n1 + Cl (hydrogen chloride) | chlorination of the aromatic ring | -131 |
| c1cnc2c(OCC3CCSCC3)cncc2c1 + ClCl (chlorine) = ClC(Oc1cncc2cccnc12)C1CCSCC1 + Cl (hydrogen chloride) | chlorination of a saturated carbon | -137 |
| c1cnc2c(c1)CC1SCC1CC2 + O[N+](=O)[O-] (nitric acid) = O=[N+]([O-])c1ccc2c(n1)CCC1CSC1C2 + O (water) | nitration of the aromatic ring with nitric acid | -126 |
| c1cnc2c(c1)CC1SCC1CC2 + O[N+](=O)[O-] (nitric acid) = O=[N+]([O-])c1ccnc2c1CC1SCC1CC2 + O (water) | nitration of the aromatic ring with nitric acid | -106 |
| c1cnc2c(c1)CC2 + ClCl (chlorine) = ClC1Cc2ncccc21 + Cl (hydrogen chloride) | chlorination of a saturated carbon | -122 |
| c1cnc2c(c1)CC2 + ClCl (chlorine) = Clc1ccnc2c1CC2 + Cl (hydrogen chloride) | chlorination of the aromatic ring | -126 |